**Calculated conformers (gas phase, atoms numbered as in the SMILES, hydrogens last, ±0.1 kcal/mol)**

CSc1nc(C(=O)O)nnc1C(=O)O

conformer,shape,ΔE (kcal/mol)
1,C1-S2-C3-N4 0°; N4-C5-C6-O7 1°; C5-C6-O8-H18 180°; N10-C11-C12-O13 180°; C11-C12-O14-H19 0°; hydrogen bond O14-H···N10 2.00 Å,0.00
2,C1-S2-C3-N4 1°; N4-C5-C6-O7 0°; C5-C6-O8-H18 0°; N10-C11-C12-O13 179°; C11-C12-O14-H19 -180°; hydrogen bond O8-H···N9 1.98 Å,0.28
3,C1-S2-C3-N4 0°; N4-C5-C6-O7 179°; C5-C6-O8-H18 180°; N10-C11-C12-O13 180°; C11-C12-O14-H19 0°; hydrogen bond O14-H···N10 2.00 Å,0.67

CSc1nc(C(=O)OCC(=O)c2cc(C=O)nnn2)co1

conformer,shape,ΔE (kcal/mol)
1,C1-S2-C3-N4 -1°; N4-C5-C6-O7 -179°; C5-C6-O8-C9 177°; C6-O8-C9-C10 -73°; O8-C9-C10-O11 -2°,0.00
2,C1-S2-C3-N4 -1°; N4-C5-C6-O7 -177°; C5-C6-O8-C9 178°; C6-O8-C9-C10 -72°; O8-C9-C10-O11 -5°,0.00
3,C1-S2-C3-N4 0°; N4-C5-C6-O7 -2°; C5-C6-O8-C9 177°; C6-O8-C9-C10 -72°; O8-C9-C10-O11 -5°,0.14
4,C1-S2-C3-N4 1°; N4-C5-C6-O7 1°; C5-C6-O8-C9 -179°; C6-O8-C9-C10 -174°; O8-C9-C10-O11 2°,2.06
5,C1-S2-C3-N4 179°; N4-C5-C6-O7 -179°; C5-C6-O8-C9 178°; C6-O8-C9-C10 -74°; O8-C9-C10-O11 -2°,2.07